**Computed enthalpies of isomers (gas phase, 298.15 K)**

C7H3NO (±1.7 kJ/mol)

isomer: relative enthalpy (kJ/mol)
C#Cc1cc(C#C)on1: 227
C#Cc1coc(C#C)n1: 131
C#Cc1ccc(C#N)o1: 4
C#Cc1cocc1C#N: 0

C11H18 (±0.9 kJ/mol)

C=C[C@]12CCCC[C@@H]1CCC2: 9
C=C[C@]12CCCC[C@H]1CCC2: 0

C8H11NO2 (±0.9 kJ/mol)

C=CCC(=O)/N=C\CC(C)=O: 1
C=CCC(=O)/N=C/CC(C)=O: 0

C14H19N (±1 kJ/mol)

Cc1ccc([C@H]2CCC=C[C@H]2CN)cc1: 7
Cc1ccc([C@H]2CCC=C[C@@H]2CN)cc1: 0

C7H13NO (±0.8 kJ/mol)

C=C[C@H]1CCC[C@H](N)O1: 10
C=C[C@H]1CCC[C@@H](N)O1: 0

C10H16F2N2O2Si (±1.1 kJ/mol)

C[Si@](C/C=N/O)(CC(F)F)c1cc[nH]c1CO: 2
C[Si@](C/C=N\O)(CC(F)F)c1cc[nH]c1CO: 0

C11H8N2O2 (±3 kJ/mol)

O=C(Oc1ccccc1)c1ccnnc1: 119
COc1cc(O)cc2c(C#N)nccc12: 61
O=C(Oc1ccccc1)c1cnccn1: 50
O=C(Oc1ccccc1)c1cncnc1: 25
O=C(Oc1ccccn1)c1ccccn1: 22
O=C(Oc1ccncn1)c1ccccc1: 0

C8H10O2 (±1.9 kJ/mol)

C#C[C@H](/C=C/CO)OC=C: 276
O=C[C@H]1C[C@@H]1/C=C/[C@H]1CO1: 192
C#CCCO/C=C/C(C)=O: 169
C#CCC(=O)C[C@H](O)C=C: 161
O[C@@H]1C=C[C@@H]([C@H]2CO2)C=C1: 137
O=CC(C=O)/C=C\C1CC1: 130
C#C[C@H]1CO[C@@H](C(C)=O)C1: 127
C#CCOC(=O)/C=C/CC: 125
C#CCC(=O)OCC(=C)C: 123
C=CCC=C=CC(=O)OC: 123
C=CCC(=O)/C=C/C(C)=O: 42
C=C/C=C(\C(=C)C)C(=O)O: 0